Distorted molecules: computed positions (Å) and forces (eV/Å, ±0.009); atoms in the order of the SMILES, hydrogens last

C=C[C@H](N)N/C=C/C(C)=O:

Energy above the relaxed shape: 11.717 eV

Positions:
C1 -3.080 -0.481 -2.190
C2 -2.556 0.283 -1.638
C3 -1.037 -0.272 -0.931
N4 -0.879 -1.629 -0.712
N5 -1.073 0.497 0.260
C6 0.113 0.836 1.094
C7 1.320 0.306 0.688
C8 2.278 0.641 1.758
C9 3.739 0.171 1.152
O10 2.127 1.181 2.731
H11 -3.019 -1.750 -2.165
H12 -4.110 -0.164 -2.660
H13 -2.623 1.169 -1.578
H14 -0.389 0.294 -1.635
H15 -1.922 -1.811 -0.195
H16 -0.149 -1.559 -0.344
H17 -1.871 0.742 0.657
H18 -0.310 1.465 2.199
H19 1.511 -0.061 -0.376
H20 4.848 0.333 2.078
H21 3.770 -0.895 1.008
H22 4.060 0.704 0.298

Forces:
C1 -18.550 -22.739 -15.156
C2 19.259 6.270 14.389
C3 -3.392 5.262 -2.138
N4 -17.842 -1.382 -7.606
N5 6.803 1.221 1.753
C6 -4.752 -1.154 -1.035
C7 -1.909 1.860 1.223
C8 5.389 -4.621 -9.473
C9 2.283 0.460 5.179
O10 -1.430 3.684 7.331
H11 0.456 3.697 -0.227
H12 1.722 -0.937 0.290
H13 -0.987 11.592 0.935
H14 0.385 -1.236 0.290
H15 4.616 -0.319 -0.924
H16 13.927 -1.041 8.887
H17 -4.282 1.228 1.759
H18 2.122 -2.216 -3.653
H19 -0.094 0.408 2.032
H20 -3.496 -0.268 -2.598
H21 -0.216 -0.364 -0.307
H22 -0.014 0.593 -0.952

CSCCCC(=O)OO:

Energy above the relaxed shape: 1.757 eV

Positions:
C1 1.305 -0.697 1.831
S2 -0.347 -0.093 1.817
C3 -0.193 1.468 1.121
C4 0.188 1.421 -0.375
C5 -0.800 0.643 -1.249
C6 -0.467 -0.741 -1.307
O7 0.481 -1.318 -1.300
O8 -1.716 -1.570 -1.282
O9 -1.443 -2.929 -1.430
H10 1.409 -1.624 2.414
H11 1.701 -0.883 0.772
H12 1.989 -0.004 2.248
H13 0.491 2.083 1.547
H14 -1.147 1.925 1.160
H15 1.118 1.050 -0.517
H16 0.233 2.381 -0.746
H17 -0.638 1.049 -2.323
H18 -1.836 0.800 -1.059
H19 -0.364 -2.886 -1.362

Forces:
C1 1.371 -1.053 -1.953
S2 -1.138 -1.691 1.426
C3 -0.508 -0.664 -3.362
C4 -3.145 -0.520 1.089
C5 0.989 2.633 -2.187
C6 -9.993 -0.028 0.607
O7 9.002 -4.221 -0.334
O8 0.362 2.875 -0.229
O9 3.961 -0.473 0.196
H10 -0.450 0.320 -0.315
H11 -0.674 -0.026 1.378
H12 0.513 0.873 0.661
H13 2.004 1.732 1.867
H14 -1.021 0.429 0.363
H15 2.934 -1.438 -0.277
H16 -0.051 2.358 -0.651
H17 -0.283 -0.756 1.468
H18 -0.663 0.040 0.471
H19 -3.209 -0.391 -0.217

N#C[C@H](CCC(=O)O)N=O:

Energy above the relaxed shape: 1.643 eV

Positions:
N1 -2.174 2.201 -0.131
C2 -1.554 1.329 0.541
C3 -0.607 0.510 1.235
C4 -0.453 -0.751 0.384
C5 -0.017 -0.510 -1.018
C6 1.493 0.003 -1.022
O7 2.135 0.258 -0.046
O8 1.909 0.089 -2.304
N9 -1.228 0.371 2.578
O10 -1.211 -0.800 2.850
H11 0.370 1.029 1.295
H12 0.194 -1.461 0.911
H13 -1.413 -1.319 0.262
H14 0.076 -1.512 -1.595
H15 -0.498 0.087 -1.605
H16 2.909 0.412 -2.329

Forces:
N1 3.881 -6.075 4.506
C2 -4.325 7.740 -5.368
C3 0.241 0.332 -1.313
C4 -1.339 -1.663 0.696
C5 6.395 -4.540 1.854
C6 -1.838 -0.554 -0.773
O7 0.398 0.107 0.042
O8 3.059 0.979 0.191
N9 0.886 -1.195 -0.028
O10 -0.607 -0.350 1.295
H11 -0.553 -0.120 0.277
H12 0.144 0.299 -0.305
H13 0.453 0.784 0.667
H14 -0.335 1.472 1.026
H15 -3.439 3.714 -3.089
H16 -3.020 -0.930 0.322

O=CCC(=S)OCc1ccncc1:

Energy above the relaxed shape: 0.441 eV

Positions:
O1 0.743 -1.618 -2.310
C2 0.586 -2.714 -1.877
C3 0.019 -3.086 -0.566
C4 -0.410 -1.857 0.241
S5 -1.971 -1.458 0.501
O6 0.643 -1.296 0.679
C7 0.451 -0.105 1.531
C8 0.118 1.100 0.724
C9 0.406 1.231 -0.611
C10 0.047 2.461 -1.213
N11 -0.503 3.537 -0.591
C12 -0.756 3.377 0.708
C13 -0.451 2.211 1.407
H14 0.879 -3.616 -2.517
H15 -0.860 -3.720 -0.748
H16 0.760 -3.651 0.003
H17 1.462 0.019 2.005
H18 -0.288 -0.307 2.261
H19 0.826 0.495 -1.157
H20 0.232 2.603 -2.307
H21 -1.215 4.210 1.199
H22 -0.707 2.151 2.474

Forces:
O1 0.067 1.230 -0.207
C2 0.652 -2.010 -1.250
C3 -1.092 0.410 0.852
C4 -1.774 -2.244 -1.119
S5 0.044 0.080 -0.037
O6 1.695 2.270 1.728
C7 2.248 -0.341 -0.775
C8 -0.500 1.218 1.190
C9 -1.687 3.395 1.053
C10 0.160 0.549 -0.736
N11 0.445 -1.320 -0.746
C12 0.445 -0.706 0.080
C13 -0.113 -0.559 -0.035
H14 -0.253 0.699 0.571
H15 0.310 0.063 0.076
H16 -0.034 -0.039 -0.087
H17 -0.981 -0.159 -0.364
H18 -0.726 -0.312 0.682
H19 1.207 -2.284 -1.721
H20 -0.146 -0.166 1.102
H21 -0.145 0.301 0.290
H22 0.178 -0.071 -0.546

O=CC[C@H]([SiH3])CCO:

Energy above the relaxed shape: 3.067 eV

Positions:
O1 -0.161 1.903 1.699
C2 0.474 0.780 2.038
C3 0.377 -0.465 1.199
C4 -0.375 -0.363 -0.018
Si5 -1.132 -2.182 -0.245
C6 0.239 0.211 -1.271
C7 0.742 1.604 -1.243
O8 -0.259 2.331 -0.968
H9 1.126 0.734 2.978
H10 1.393 -0.649 0.969
H11 -0.066 -1.228 1.909
H12 -1.323 0.283 0.220
H13 -2.020 -2.682 0.783
H14 -0.012 -3.225 -0.525
H15 -1.985 -2.164 -1.545
H16 -0.379 0.077 -2.063
H17 1.158 -0.712 -1.393
H18 1.375 1.706 -2.036
H19 1.537 1.526 -0.378
H20 -0.604 2.355 -0.077

Forces:
O1 3.178 -5.286 2.209
C2 -2.558 5.118 -1.047
C3 0.348 0.774 3.028
C4 -5.215 0.027 -0.993
Si5 0.644 0.564 -2.842
C6 4.568 -5.106 1.607
C7 4.458 -5.481 4.973
O8 -4.632 5.696 -0.966
H9 -0.929 0.309 -1.120
H10 1.395 -1.026 0.032
H11 0.903 0.487 -0.549
H12 1.254 -1.121 -0.313
H13 -0.078 0.104 0.702
H14 -0.715 0.849 0.443
H15 0.609 -0.029 0.945
H16 -2.047 -0.505 -2.433
H17 -1.850 2.837 -0.380
H18 0.818 1.606 -2.800
H19 -0.861 0.707 -0.950
H20 0.708 -0.523 0.452

C(=C(\Oc1ccccc1)C1CC1)/c1ccccc1:

Energy above the relaxed shape: 1.830 eV

Positions:
C1 0.075 0.179 -1.373
C2 -0.637 0.220 -0.247
O3 -0.981 1.543 0.156
C4 -0.236 2.065 1.111
C5 -0.518 3.246 1.619
C6 0.255 3.957 2.576
C7 1.341 3.402 3.154
C8 1.785 2.124 2.588
C9 0.995 1.487 1.586
C10 -1.200 -0.885 0.561
C11 -1.709 -0.592 1.914
C12 -2.722 -0.884 0.788
C13 0.407 -1.114 -2.028
C14 -0.471 -2.137 -2.190
C15 -0.060 -3.359 -2.900
C16 1.210 -3.492 -3.433
C17 2.025 -2.360 -3.385
C18 1.702 -1.304 -2.671
H19 0.474 1.053 -1.874
H20 -1.547 3.812 1.224
H21 -0.151 4.887 2.961
H22 1.941 3.907 3.860
H23 2.659 1.634 2.992
H24 1.389 0.505 1.190
H25 -0.731 -1.773 0.396
H26 -1.681 -1.368 2.676
H27 -1.706 0.411 2.275
H28 -3.211 -1.864 0.859
H29 -3.270 -0.082 0.496
H30 -1.447 -2.176 -1.784
H31 -0.797 -4.141 -2.980
H32 1.456 -4.385 -3.923
H33 3.027 -2.412 -3.740
H34 2.343 -0.347 -2.576

Forces:
C1 0.409 -1.697 -0.412
C2 -0.310 1.533 -0.229
O3 -1.037 -1.696 -0.978
C4 3.744 -1.894 0.851
C5 -4.053 5.409 0.274
C6 -1.876 -0.028 -0.167
C7 1.527 -2.796 -1.764
C8 -2.129 0.977 -0.215
C9 1.287 -0.626 0.643
C10 -1.255 2.607 -0.262
C11 -1.328 -0.826 0.251
C12 2.365 -2.575 1.790
C13 1.483 0.326 -0.865
C14 0.698 -3.005 -1.269
C15 -0.282 1.629 1.024
C16 -1.885 1.105 0.475
C17 1.654 -2.343 -0.492
C18 -1.485 5.476 2.366
H19 -0.230 0.195 0.388
H20 2.821 -1.606 1.014
H21 0.143 -0.009 -0.270
H22 0.395 0.363 0.737
H23 0.054 -0.031 -0.191
H24 -0.711 1.258 0.419
H25 0.987 -2.328 -0.376
H26 0.391 0.258 -0.212
H27 0.149 0.403 0.168
H28 0.210 0.591 -0.247
H29 -1.420 2.070 -1.145
H30 -0.833 0.408 0.291
H31 0.012 -0.209 0.007
H32 0.582 -0.912 -0.630
H33 0.512 -0.080 -0.608
H34 -0.591 -1.946 -0.365